Reaction enthalpies from bond strengths (calculated, isolated molecules, 298.15 K, bond dissociation enthalpies in kcal/mol, machine-learned potential, ±0.5 kcal/mol)

C=C(C)C1C=C1CN + water, O → NCC1=CC1O + propene, C=CC
Broken: C-C in C=C(C)C1C=C1CN 99.7, O-H in water, O 118.6
Formed: C-O in NCC1=CC1O 98.5, C-H in propene, C=CC 107.6
ΔH = 218.3 - 206.1 = 12.2 kcal/mol